Calculated conformers (isolated molecules, atoms numbered as in the SMILES, hydrogens last, ±0.1 kcal/mol):

O=C(CCl)SCCl

| conformer | shape | relative energy (kcal/mol) |
| --- | --- | --- |
| 1 | O1-C2-C3-Cl4 17°; O1-C2-S5-C6 7°; C2-S5-C6-Cl7 86° | 0.00 |
| 2 | O1-C2-C3-Cl4 99°; O1-C2-S5-C6 -4°; C2-S5-C6-Cl7 -87° | 0.27 |
| 3 | O1-C2-C3-Cl4 88°; O1-C2-S5-C6 -2°; C2-S5-C6-Cl7 -179° | 1.56 |
| 4 | O1-C2-C3-Cl4 0°; O1-C2-S5-C6 0°; C2-S5-C6-Cl7 180° | 1.56 |

O=C(CCl)SCc1ccccc1

| conformer | shape | relative energy (kcal/mol) |
| --- | --- | --- |
| 1 | O1-C2-C3-Cl4 89°; O1-C2-S5-C6 -6°; C2-S5-C6-C7 -83°; S5-C6-C7-C8 101° | 0.00 |
| 2 | O1-C2-C3-Cl4 -79°; O1-C2-S5-C6 0°; C2-S5-C6-C7 -89°; S5-C6-C7-C8 -85° | 0.01 |
| 3 | O1-C2-C3-Cl4 20°; O1-C2-S5-C6 4°; C2-S5-C6-C7 180°; S5-C6-C7-C8 94° | 0.69 |
| 4 | O1-C2-C3-Cl4 -91°; O1-C2-S5-C6 3°; C2-S5-C6-C7 178°; S5-C6-C7-C8 -82° | 0.69 |
| 5 | O1-C2-C3-Cl4 0°; O1-C2-S5-C6 0°; C2-S5-C6-C7 180°; S5-C6-C7-C8 -90° | 0.72 |

O=C(CF)SCCO

| conformer | shape | relative energy (kcal/mol) |
| --- | --- | --- |
| 1 | O1-C2-C3-F4 178°; O1-C2-S5-C6 -1°; C2-S5-C6-C7 87°; S5-C6-C7-O8 -58°; C6-C7-O8-H15 -37°; hydrogen bond O8-H···O1 2.10 Å | 0.00 |
| 2 | O1-C2-C3-F4 179°; O1-C2-S5-C6 1°; C2-S5-C6-C7 82°; S5-C6-C7-O8 62°; C6-C7-O8-H15 -65° | 0.12 |
| 3 | O1-C2-C3-F4 -180°; O1-C2-S5-C6 -1°; C2-S5-C6-C7 -81°; S5-C6-C7-O8 -180°; C6-C7-O8-H15 -73° | 0.69 |
| 4 | O1-C2-C3-F4 -180°; O1-C2-S5-C6 0°; C2-S5-C6-C7 82°; S5-C6-C7-O8 177°; C6-C7-O8-H15 174° | 1.32 |
| 5 | O1-C2-C3-F4 4°; O1-C2-S5-C6 0°; C2-S5-C6-C7 -82°; S5-C6-C7-O8 -63°; C6-C7-O8-H15 67° | 2.19 |

O=C(CF)SCCl

| conformer | shape | relative energy (kcal/mol) |
| --- | --- | --- |
| 1 | O1-C2-C3-F4 177°; O1-C2-S5-C6 2°; C2-S5-C6-Cl7 86° | 0.00 |
| 2 | O1-C2-C3-F4 179°; O1-C2-S5-C6 0°; C2-S5-C6-Cl7 -180° | 1.36 |
| 3 | O1-C2-C3-F4 16°; O1-C2-S5-C6 8°; C2-S5-C6-Cl7 87° | 2.15 |
| 4 | O1-C2-C3-F4 0°; O1-C2-S5-C6 0°; C2-S5-C6-Cl7 -179° | 3.77 |

O=C(CF)SCF

| conformer | shape | relative energy (kcal/mol) |
| --- | --- | --- |
| 1 | O1-C2-C3-F4 178°; O1-C2-S5-C6 2°; C2-S5-C6-F7 87° | 0.00 |
| 2 | O1-C2-C3-F4 -14°; O1-C2-S5-C6 -8°; C2-S5-C6-F7 -89° | 1.95 |
| 3 | O1-C2-C3-F4 180°; O1-C2-S5-C6 1°; C2-S5-C6-F7 171° | 2.54 |
| 4 | O1-C2-C3-F4 125°; O1-C2-S5-C6 173°; C2-S5-C6-F7 -69° | 4.78 |
| 5 | O1-C2-C3-F4 0°; O1-C2-S5-C6 0°; C2-S5-C6-F7 -180° | 4.88 |

O=C(CF)SC[SiH3]

| conformer | shape | relative energy (kcal/mol) |
| --- | --- | --- |
| 1 | O1-C2-C3-F4 -178°; O1-C2-S5-C6 -2°; C2-S5-C6-Si7 -83° | 0.00 |
| 2 | O1-C2-C3-F4 180°; O1-C2-S5-C6 0°; C2-S5-C6-Si7 166° | 0.48 |
| 3 | O1-C2-C3-F4 5°; O1-C2-S5-C6 3°; C2-S5-C6-Si7 82° | 2.26 |